## Computed bond dissociation enthalpy by substituent (isolated molecules, 298.15 K, machine-learned potential, ±0.5 kcal/mol)

substituent	molecule	product	bond dissociation enthalpy (kcal/mol)
H	COCNCC(=O)O	COC[NH] + [CH2]C(=O)O	80.5
aminomethyl	COCNC(CN)C(=O)O	COC[NH] + NC[CH]C(=O)O	79.9
methoxymethyl	COCNC(COC)C(=O)O	COC[NH] + COC[CH]C(=O)O	78.8
2-furyl	COCNC(C(=O)O)c1ccco1	COC[NH] + O=C(O)[CH]c1ccco1	62.9
4-cyanophenyl	COCNC(C(=O)O)c1ccc(C#N)cc1	COC[NH] + N#Cc1ccc([CH]C(=O)O)cc1	69.7
cyanomethyl	COCNC(CC#N)C(=O)O	COC[NH] + N#CC[CH]C(=O)O	80.4

substituent	molecule	product	bond dissociation enthalpy (kcal/mol)
fluoromethyl	NC(=O)C(C=O)CCF	NC(=O)[CH]C=O + [CH2]CF	80.7
vinyl	C=CCC(C=O)C(N)=O	[CH2]C=C + NC(=O)[CH]C=O	64.8
2-thienyl	NC(=O)C(C=O)Cc1cccs1	NC(=O)[CH]C=O + [CH2]c1cccs1	64.8
2-hydroxyethyl	NC(=O)C(C=O)CCCO	NC(=O)[CH]C=O + [CH2]CCO	80.5
H	CC(C=O)C(N)=O	[CH3] + NC(=O)[CH]C=O	79.3
silyl	NC(=O)C(C=O)C[SiH3]	NC(=O)[CH]C=O + [CH2][SiH3]	75.6

substituent	molecule	product	bond dissociation enthalpy (kcal/mol)
methoxymethyl	COCCC(O)C#N	COCCC([O])C#N + [H]	109.2
4-cyanophenyl	N#Cc1ccc(CC(O)C#N)cc1	N#Cc1ccc(CC([O])C#N)cc1 + [H]	109.1
difluoromethyl	N#CC(O)CC(F)F	N#CC([O])CC(F)F + [H]	109.1
bromo	N#CC(O)CBr	N#CC([O])CBr + [H]	110.5
4-methoxyphenyl	COc1ccc(CC(O)C#N)cc1	COc1ccc(CC([O])C#N)cc1 + [H]	108.7
tert-butyl	CC(C)(C)CC(O)C#N	CC(C)(C)CC([O])C#N + [H]	107.0
2-hydroxyethyl	N#CC(O)CCCO	N#CC([O])CCCO + [H]	109.5
isopropyl	CC(C)CC(O)C#N	CC(C)CC([O])C#N + [H]	107.1